Proton affinities of CC(C)(C)C1CCN(C(F)(F)F)C(=O)C1, computed (gas phase, 298.15 K, from a machine-learned potential, ±0.03 eV)

ion formed: atom, proton affinity (eV)
CC(C)(C)C1CCN(C(F)(F)F)C(=[OH+])C1: O, 9.078